# Calculated bond lengths and angles (gas phase, atoms numbered as in the SMILES, hydrogens last)

## OC[C@@H]1CCC[C@H]2SCCCNC[C@@H]12

bond: length (Å)
- O1-C2: 1.422
- C2-C3: 1.525
- C3-C4: 1.528
- C4-C5: 1.522
- C5-C6: 1.522
- C6-C7: 1.526
- C7-S8: 1.828
- S8-C9: 1.819
- C9-C10: 1.529
- C10-C11: 1.528
- C11-N12: 1.454
- N12-C13: 1.458
- C13-C14: 1.529
- C14-C3: 1.534
- C14-C7: 1.537
- O1-H15: 0.959
- C2-H16: 1.093
- C2-H17: 1.090
- C3-H18: 1.098
- C4-H19: 1.092
- C4-H20: 1.093
- C5-H21: 1.091
- C5-H22: 1.094
- C6-H23: 1.090
- C6-H24: 1.095
- C7-H25: 1.088
- C9-H26: 1.090
- C9-H27: 1.090
- C10-H28: 1.093
- C10-H29: 1.091
- C11-H30: 1.100
- C11-H31: 1.092
- N12-H32: 1.009
- C13-H33: 1.096
- C13-H34: 1.091
- C14-H35: 1.100

angle: value (degrees)
- O1-C2-C3: 113.7
- C2-C3-C4: 110.7
- C2-C3-C14: 113.0
- C4-C3-C14: 111.2
- C3-C4-C5: 111.7
- C4-C5-C6: 110.3
- C5-C6-C7: 112.0
- C6-C7-S8: 109.5
- C6-C7-C14: 110.8
- S8-C7-C14: 113.4
- C7-S8-C9: 103.5
- S8-C9-C10: 116.6
- C9-C10-C11: 114.8
- C10-C11-N12: 112.5

## OC[C@@H]1CCC[C@H]2SCCCNC[C@H]12

bond: length (Å)
- O1-C2: 1.416
- C2-C3: 1.531
- C3-C4: 1.531
- C4-C5: 1.523
- C5-C6: 1.524
- C6-C7: 1.526
- C7-S8: 1.820
- S8-C9: 1.817
- C9-C10: 1.528
- C10-C11: 1.526
- C11-N12: 1.465
- N12-C13: 1.471
- C13-C14: 1.530
- C14-C3: 1.544
- C14-C7: 1.537
- O1-H15: 0.968
- C2-H16: 1.097
- C2-H17: 1.091
- C3-H18: 1.097
- C4-H19: 1.095
- C4-H20: 1.092
- C5-H21: 1.091
- C5-H22: 1.091
- C6-H23: 1.095
- C6-H24: 1.090
- C7-H25: 1.087
- C9-H26: 1.091
- C9-H27: 1.090
- C10-H28: 1.093
- C10-H29: 1.090
- C11-H30: 1.092
- C11-H31: 1.098
- N12-H32: 1.012
- C13-H33: 1.095
- C13-H34: 1.088
- C14-H35: 1.097

angle: value (degrees)
- O1-C2-C3: 115.9
- C2-C3-C4: 113.3
- C2-C3-C14: 114.9
- C4-C3-C14: 110.5
- C3-C4-C5: 113.0
- C4-C5-C6: 110.5
- C5-C6-C7: 110.5
- C6-C7-S8: 108.5
- C6-C7-C14: 110.9
- S8-C7-C14: 113.1
- C7-S8-C9: 103.4
- S8-C9-C10: 116.6
- C9-C10-C11: 116.0
- C10-C11-N12: 114.3

## OC[C@@H]1CCCC[C@@H](NC[C@H]2CO[C@@H]3NCSC[C@@]23O)C1

bond: length (Å)
- O1-C2: 1.418
- C2-C3: 1.532
- C3-C4: 1.533
- C4-C5: 1.534
- C5-C6: 1.535
- C6-C7: 1.535
- C7-C8: 1.529
- C8-N9: 1.470
- N9-C10: 1.458
- C10-C11: 1.523
- C11-C12: 1.537
- C12-O13: 1.435
- O13-C14: 1.404
- C14-N15: 1.438
- N15-C16: 1.443
- C16-S17: 1.843
- S17-C18: 1.824
- C18-C19: 1.520
- C19-O20: 1.420
- C8-C21: 1.533
- C21-C3: 1.530
- C19-C11: 1.529
- C19-C14: 1.537
- O1-H22: 0.963
- C2-H23: 1.095
- C2-H24: 1.089
- C3-H25: 1.093
- C4-H26: 1.094
- C4-H27: 1.093
- C5-H28: 1.091
- C5-H29: 1.093
- C6-H30: 1.093
- C6-H31: 1.091
- C7-H32: 1.092
- C7-H33: 1.094
- C8-H34: 1.091
- N9-H35: 1.014
- C10-H36: 1.092
- C10-H37: 1.097
- C11-H38: 1.092
- C12-H39: 1.091
- C12-H40: 1.089
- C14-H41: 1.100
- N15-H42: 1.014
- C16-H43: 1.087
- C16-H44: 1.090
- C18-H45: 1.088
- C18-H46: 1.088
- O20-H47: 0.967
- C21-H48: 1.090
- C21-H49: 1.093

angle: value (degrees)
- O1-C2-C3: 113.8
- C2-C3-C4: 110.4
- C2-C3-C21: 111.3
- C4-C3-C21: 113.7
- C3-C4-C5: 117.4
- C4-C5-C6: 114.0
- C5-C6-C7: 115.7
- C6-C7-C8: 113.2
- C7-C8-N9: 115.6
- C7-C8-C21: 112.2
- N9-C8-C21: 110.3
- C8-N9-C10: 115.5
- N9-C10-C11: 110.9
- C10-C11-C12: 111.9

## OC[C@@H]1CCCC[C@H](NC[C@@H]2CO[C@@H]3NCSC[C@]23O)C1

bond: length (Å)
- O1-C2: 1.422
- C2-C3: 1.519
- C3-C4: 1.532
- C4-C5: 1.530
- C5-C6: 1.530
- C6-C7: 1.529
- C7-C8: 1.529
- C8-N9: 1.460
- N9-C10: 1.454
- C10-C11: 1.517
- C11-C12: 1.519
- C12-O13: 1.425
- O13-C14: 1.406
- C14-N15: 1.454
- N15-C16: 1.447
- C16-S17: 1.837
- S17-C18: 1.807
- C18-C19: 1.523
- C19-O20: 1.415
- C8-C21: 1.523
- C21-C3: 1.528
- C19-C11: 1.538
- C19-C14: 1.561
- O1-H22: 0.958
- C2-H23: 1.097
- C2-H24: 1.094
- C3-H25: 1.095
- C4-H26: 1.093
- C4-H27: 1.093
- C5-H28: 1.092
- C5-H29: 1.092
- C6-H30: 1.091
- C6-H31: 1.093
- C7-H32: 1.094
- C7-H33: 1.091
- C8-H34: 1.104
- N9-H35: 1.013
- C10-H36: 1.093
- C10-H37: 1.102
- C11-H38: 1.093
- C12-H39: 1.096
- C12-H40: 1.087
- C14-H41: 1.097
- N15-H42: 1.012
- C16-H43: 1.087
- C16-H44: 1.097
- C18-H45: 1.087
- C18-H46: 1.089
- O20-H47: 0.966
- C21-H48: 1.092
- C21-H49: 1.096

angle: value (degrees)
- O1-C2-C3: 108.9
- C2-C3-C4: 109.1
- C2-C3-C21: 109.6
- C4-C3-C21: 111.9
- C3-C4-C5: 115.0
- C4-C5-C6: 115.2
- C5-C6-C7: 115.1
- C6-C7-C8: 113.2
- C7-C8-N9: 109.7
- C7-C8-C21: 114.7
- N9-C8-C21: 107.5
- C8-N9-C10: 114.6
- N9-C10-C11: 111.4
- C10-C11-C12: 113.9